# Geometry (calculated, gas phase, Å, at the energy minimum)

## FC(F)(F)[C@@H]1CCCC[C@H]1c1ccccc1, C13H15F3

Rotational constants (GHz): 0.758, 0.430, 0.326

31
C13H15F3
H -0.6031 -1.2033 0.7750
C 1.9551 -1.7711 -0.0534
C 0.9253 -0.8137 -0.6620
H 1.2020 1.1978 1.2497
C 1.7182 -0.6667 2.1824
H 0.3324 2.1408 -0.7285
C 0.6947 0.2897 1.5888
H -4.4653 1.0324 -0.3603
H 1.2047 -1.5363 2.6026
H 3.2673 -0.2698 0.7482
H 1.4459 0.0457 -1.0950
F -0.5612 -2.5000 -1.4085
H 2.2481 -0.1823 3.0033
F 1.1137 -2.0277 -2.6803
C 2.6952 -1.1287 1.1118
H 1.4356 -2.6671 0.2972
H -2.7661 -0.5856 0.4004
F -0.5360 -0.6645 -2.5356
H -3.7670 3.2068 -1.3180
C -1.0985 0.6601 -0.1028
C 0.2282 -1.4955 -1.8223
C -0.7174 1.8906 -0.6408
H -0.0306 0.6009 2.3417
C -3.0250 2.4986 -0.9780
H 3.4141 -1.8370 1.5241
H 2.6581 -2.0876 -0.8221
C -0.0696 -0.3219 0.4063
C -1.6703 2.8015 -1.0778
C -3.4158 1.2787 -0.4410
H -1.3562 3.7470 -1.4970
C -2.4566 0.3680 -0.0081

## CC(=O)[C@@H]1CCC[C@@H]2CCC[C@@H]21, C11H18O

Rotational constants (GHz): 1.398, 0.775, 0.599

30
C11H18O
H -0.8639 2.5615 -1.5551
C 2.9937 -0.7383 1.2644
H 0.0232 3.3921 -0.2991
C -1.3436 0.4932 0.5686
C 0.1803 0.3169 0.5136
C -1.6312 -1.7014 -0.6367
C -0.1242 -1.8311 -0.8191
H -1.7777 0.2433 -1.5283
O 2.6238 -1.5952 -0.9198
C -2.0385 -0.2350 -0.5788
H -2.4972 2.3120 0.1680
H -3.1196 -0.1340 -0.4651
H -1.9339 -2.1992 0.2903
H 0.1759 -2.8785 -0.8612
H -1.7389 0.1125 1.5146
H 1.6365 1.6635 -0.4110
H 4.0365 -0.9358 1.0371
H -1.2810 2.4665 1.4291
H 2.7079 -1.2425 2.1875
C 0.6248 1.2974 -0.5849
H 0.5789 0.6733 1.4685
H 0.1741 -1.3938 -1.7733
C -1.4909 2.0103 0.4602
H 0.6381 0.7999 -1.5545
H 2.8552 0.3314 1.4238
C -0.4221 2.4359 -0.5677
H -2.1504 -2.2080 -1.4511
H 0.4079 -1.6708 1.2499
C 2.1304 -1.2043 0.1163
C 0.6261 -1.1421 0.3136

## CC(=O)[C@@H]1CCC[C@@H]2CCC[C@H]21, C11H18O

Rotational constants (GHz): 1.321, 0.771, 0.547

30
C11H18O
C -0.8993 -0.2493 -2.1827
C 1.0895 -2.2958 1.4464
H 2.5679 -0.7044 1.6724
C -0.2922 1.7508 -0.8436
H 1.9869 1.6013 0.8030
H -0.9585 2.3509 1.1111
C -0.6961 0.2655 -0.7705
H 0.6141 1.8203 -1.4517
H 0.2932 -2.6099 -0.5932
H -0.9109 -2.1124 0.5926
H -2.9439 -0.8341 -2.2204
H -2.6915 0.8630 -2.5859
H 1.3106 -0.4046 -0.5743
C 0.3731 -0.4994 -0.0141
H 1.5498 -0.8934 3.0932
C 0.1269 -1.9766 0.2759
H -2.2874 -0.3746 -3.8090
C 1.0206 1.5360 1.3136
H 1.9411 -2.8806 1.1031
O 0.0190 -0.7064 -2.8292
H -0.3664 0.0272 1.9106
H -1.0651 2.3307 -1.3526
H -1.6478 0.1897 -0.2307
C 0.5937 0.0826 1.3781
H 0.2930 3.3791 0.4372
C -2.2912 -0.1379 -2.7497
H 0.5886 -2.8856 2.2123
H 1.1560 1.9534 2.3133
C -0.0249 2.3406 0.5406
C 1.5512 -0.9260 2.0043

## C[C@@H]1Cc2c(OC[C@H]3CCCS3)cnc(/C=N/c3ncc[nH]3)c21, C17H20N4OS

Rotational constants (GHz): 0.811, 0.080, 0.075

43
C17H20N4OS
H -1.1855 3.4087 5.2627
C 1.5348 -0.5284 0.5900
H 1.2883 -3.4733 0.6436
N -0.5989 -2.4767 -3.1170
C -1.1747 -1.3324 -3.0319
C -0.3541 3.1337 4.6142
S 2.2261 3.4549 3.9691
H 0.3579 -4.8390 -3.7260
H 1.9506 2.1662 1.4258
H -2.6941 -4.4484 -6.5640
O 0.0651 2.6414 0.7095
H 1.2552 2.5797 5.9899
H 1.3044 4.4985 2.0060
C -0.7863 -0.3780 -2.0028
H -0.3662 5.0255 3.5958
N -1.4096 0.8203 -2.0313
C 0.9940 3.6678 2.6378
H 1.9469 -1.8682 -1.1554
C 0.9537 2.4062 1.8008
H -1.1677 3.7496 2.6763
C -1.9938 -4.3037 -5.7608
C 0.9822 3.3759 5.3020
H -0.2652 -2.6476 0.8141
C 1.1383 -1.6302 -0.4639
H 2.5626 -0.1756 0.5234
C 0.1664 -0.6090 -1.0236
C -0.3296 3.9660 3.3383
C 0.4997 0.3583 -0.0858
H -0.7071 -6.1342 -5.6724
H -0.4584 2.0750 4.3727
H 0.9809 4.3223 5.8398
N -0.4097 -4.5186 -4.2866
H -1.6219 2.6885 -1.1979
H 0.1102 -3.5063 -0.6823
H 1.3140 -0.8032 1.6210
C -0.1323 1.5900 -0.1171
C -1.0934 1.7451 -1.1344
H 0.5960 1.5604 2.3934
N -2.0011 -3.1592 -5.0040
C -1.0146 -5.1621 -5.3359
C -1.0334 -3.3215 -4.1268
H -1.9620 -1.0245 -3.7183
C 0.5326 -2.8941 0.1121